Calculated acidities (isolated molecules, 298.15 K, ±1.9 kJ/mol)

C#CCCO[N+](=O)[O-]

ion formed: atom; deprotonation enthalpy (kJ/mol)
[C-]#CCCO[N+](=O)[O-]: C; 1547

C#CCO[N+](=O)[O-]

[C-]#CCO[N+](=O)[O-]: C; 1522